Computed proton affinities (gas phase, 298.15 K, ±2 kJ/mol)

CN1CC(CO)CC1=O:

{"ion_formed": "CN1CC(CO)CC1=[OH+]", "atom": "O", "proton_affinity_kj_per_mol": 930}

CC(=O)OC(C)COc1ccccc1:

{"ion_formed": "CC(=[OH+])OC(C)COc1ccccc1", "atom": "O", "proton_affinity_kj_per_mol": 883}
{"ion_formed": "CC(=O)[OH+]C(C)COc1ccccc1", "atom": "O", "proton_affinity_kj_per_mol": 796}

CP(C)(=O)COC(F)(F)F:

{"ion_formed": "CP(C)(=[OH+])COC(F)(F)F", "atom": "O", "proton_affinity_kj_per_mol": 885}

C=CC(OC)OC=Cc1ccc(OC)cc1:

{"ion_formed": "C=CC(OC=Cc1ccc(OC)cc1)[OH+]C", "atom": "O", "proton_affinity_kj_per_mol": 850}
{"ion_formed": "C=CC(OC)OC=Cc1ccc([OH+]C)cc1", "atom": "O", "proton_affinity_kj_per_mol": 805}

CC#Cc1ccon1:

{"ion_formed": "CC#Cc1cco[nH+]1", "atom": "N", "proton_affinity_kj_per_mol": 875}

O=C(O)C(Cc1cccs1)Oc1ccccc1:

{"ion_formed": "OC(=[OH+])C(Cc1cccs1)Oc1ccccc1", "atom": "O", "proton_affinity_kj_per_mol": 844}
{"ion_formed": "O=C(O)C(Cc1cccs1)[OH+]c1ccccc1", "atom": "O", "proton_affinity_kj_per_mol": 833}
{"ion_formed": "O=C([OH2+])C(Cc1cccs1)Oc1ccccc1", "atom": "O", "proton_affinity_kj_per_mol": 767}

COC(=O)CN(C)C(=O)CC(F)(F)F:

{"ion_formed": "COC(=O)CN(C)C(=[OH+])CC(F)(F)F", "atom": "O", "proton_affinity_kj_per_mol": 893}

Cc1ccc(C(CC2CO2)N=O)cc1:

{"ion_formed": "Cc1ccc(C(CC2C[OH+]2)N=O)cc1", "atom": "O", "proton_affinity_kj_per_mol": 842}

C=CCc1ccnc(O)c1:

{"ion_formed": "C=CCc1cc[nH+]c(O)c1", "atom": "N", "proton_affinity_kj_per_mol": 932}
{"ion_formed": "C=CCc1ccnc([OH2+])c1", "atom": "O", "proton_affinity_kj_per_mol": 751}

CC(=O)OCC(N)c1ccc(C)cc1:

{"ion_formed": "CC(=O)OCC([NH3+])c1ccc(C)cc1", "atom": "N", "proton_affinity_kj_per_mol": 960}